Distorted molecules, calculated positions (Å), relaxed positions (Å), forces (meV/Å, ±9) and work on the way back, half of force times distance (meV). Atoms in the order of the SMILES, hydrogens last

**O=C(O)/C=C\C(=O)OCC1CCC1**

atom x y z x0 y0 z0 Fx Fy Fz work
O1 -3.521 -0.505 -4.646 -3.521 -0.505 -4.646 -20 68 -476 0
C2 -2.577 -0.268 -3.933 -2.577 -0.268 -3.933 -1274 -603 871 0
O3 -1.447 0.227 -4.410 -1.447 0.227 -4.410 -142 -117 397 0
C4 -2.840 -0.602 -2.441 -2.721 -0.556 -2.465 10085 3764 -835 697
C5 -1.893 -0.430 -1.416 -1.893 -0.430 -1.416 -2664 -773 -1157 0
C6 -0.502 0.067 -1.397 -0.502 0.067 -1.397 -177 -6 -269 0
O7 0.141 0.465 -2.350 0.141 0.465 -2.350 42 10 -5 0
O8 -0.014 0.030 -0.164 -0.014 0.030 -0.164 -86 -32 -25 0
C9 1.347 0.496 -0.019 1.347 0.496 -0.019 2 46 -16 0
C10 1.729 0.381 1.430 1.729 0.381 1.430 -12 -16 3 0
C11 1.566 -0.969 2.164 1.566 -0.969 2.164 -9 -9 0 0
C12 1.181 -0.170 3.430 1.181 -0.170 3.430 20 4 -5 0
C13 0.843 1.029 2.517 0.843 1.029 2.517 -44 44 0 0
H14 -0.784 0.355 -3.698 -0.784 0.355 -3.698 52 8 63 0
H15 -3.709 -0.944 -2.261 -3.709 -0.944 -2.261 -6003 -2365 1276 0
H16 -2.264 -0.723 -0.444 -2.264 -0.723 -0.444 185 36 182 0
H17 1.985 -0.113 -0.657 1.985 -0.113 -0.657 11 -15 -13 0
H18 1.393 1.526 -0.372 1.393 1.526 -0.372 -1 -18 10 0
H19 2.756 0.735 1.527 2.756 0.735 1.527 14 4 -3 0
H20 0.710 -1.518 1.773 0.710 -1.518 1.773 5 1 2 0
H21 2.429 -1.629 2.212 2.429 -1.629 2.212 4 -2 0 0
H22 0.390 -0.567 4.059 0.390 -0.567 4.059 -10 -5 2 0
H23 2.056 0.038 4.043 2.056 0.038 4.043 -1 -3 4 0
H24 -0.205 1.012 2.220 -0.205 1.012 2.220 27 -2 3 0
H25 1.106 2.028 2.857 1.106 2.028 2.857 0 -22 -5 0

Sum of the work: 697 meV. Energy above the relaxed shape: 646 meV

**S/N=C/C=C\c1cccs1**

atom x y z x0 y0 z0 Fx Fy Fz work
S1 3.753 -1.296 -1.002 3.752 -1.321 -1.013 -749 -183 392 1
N2 2.822 0.083 -1.350 2.838 0.061 -1.375 2370 314 -841 26
C3 1.626 0.082 -0.984 1.610 0.034 -0.991 -2186 -3026 1391 85
C4 0.710 1.091 -1.340 0.749 1.154 -1.308 293 2170 -321 69
C5 -0.517 1.306 -0.856 -0.513 1.319 -0.861 -1565 250 134 -2
C6 -1.233 0.492 0.129 -1.200 0.489 0.117 1217 148 73 19
C7 -0.693 -0.149 1.242 -0.712 -0.161 1.226 -363 157 -819 9
C8 -1.699 -0.852 1.922 -1.715 -0.850 1.954 -1228 -35 496 18
C9 -2.981 -0.695 1.372 -2.955 -0.709 1.397 1151 -997 1525 41
S10 -2.916 0.258 0.009 -2.906 0.262 -0.008 -251 598 -871 7
H11 4.873 -0.867 -1.536 4.884 -0.858 -1.548 435 345 -273 6
H12 1.166 -0.820 -0.463 1.178 -0.818 -0.465 572 926 -410 5
H13 1.119 1.881 -1.963 1.167 1.882 -1.990 -28 -188 -198 2
H14 -1.097 2.173 -1.228 -1.079 2.153 -1.258 544 -584 74 10
H15 0.367 -0.096 1.505 0.321 -0.103 1.531 -594 -35 -10 14
H16 -1.547 -1.382 2.849 -1.529 -1.413 2.855 45 -140 -22 3
H17 -3.896 -1.137 1.767 -3.888 -1.121 1.739 337 279 -319 8

Sum of the work: 320 meV. Energy above the relaxed shape: 320 meV

**COC(=O)CC[C@@H](C)N[N+](=O)[O-]**

atom x y z x0 y0 z0 Fx Fy Fz work
C1 0.896 -2.935 0.983 0.897 -2.928 0.953 583 6 -355 6
O2 0.945 -1.556 1.378 0.964 -1.552 1.370 379 785 -15 5
C3 1.296 -0.670 0.407 1.285 -0.687 0.408 -698 -700 1028 10
O4 1.551 -1.013 -0.707 1.547 -1.017 -0.727 433 -407 -1280 13
C5 1.209 0.754 0.856 1.215 0.736 0.889 284 -1265 1540 38
C6 -0.209 1.251 0.846 -0.216 1.287 0.847 -359 2058 362 38
C7 -0.893 1.337 -0.525 -0.871 1.366 -0.538 1476 709 -561 30
C8 -0.040 2.101 -1.572 -0.018 2.083 -1.572 553 -1366 637 18
N9 -1.210 0.056 -1.116 -1.201 0.059 -1.109 202 426 -141 1
N10 -2.050 -0.742 -0.415 -2.079 -0.734 -0.416 -902 740 250 16
O11 -2.870 -0.194 0.306 -2.894 -0.184 0.305 -38 11 215 0
O12 -1.971 -1.923 -0.628 -1.993 -1.938 -0.618 165 -1391 -116 8
H13 0.677 -3.508 1.888 0.675 -3.488 1.853 120 231 -336 8
H14 0.124 -3.036 0.239 0.107 -3.050 0.218 -383 -256 -121 6
H15 1.848 -3.237 0.504 1.849 -3.234 0.529 -425 142 499 6
H16 1.858 1.329 0.251 1.879 1.330 0.266 589 611 -637 2
H17 1.598 0.735 1.888 1.569 0.775 1.918 -223 372 -322 6
H18 -0.199 2.306 1.287 -0.198 2.300 1.253 -52 -1219 -649 15
H19 -0.825 0.687 1.521 -0.856 0.700 1.507 -255 -410 269 -1
H20 -1.791 1.877 -0.405 -1.817 1.891 -0.422 -1111 398 201 16
H21 0.284 3.058 -1.189 0.295 3.052 -1.186 21 191 84 0
H22 0.846 1.489 -1.822 0.874 1.508 -1.816 -200 388 184 1
H23 -0.569 2.218 -2.493 -0.586 2.241 -2.486 -547 235 -451 6
H24 -0.425 -0.495 -1.405 -0.428 -0.515 -1.425 388 -290 -284 5

Sum of the work: 254 meV. Energy above the relaxed shape: 255 meV

**CS/C(O)=C/C(=O)CCc1ccccc1**

atom x y z x0 y0 z0 Fx Fy Fz work
C1 -0.097 -4.762 -0.574 -0.134 -4.730 -0.593 -1994 617 -911 55
S2 -1.069 -3.323 0.356 -1.041 -3.392 0.198 -2039 -3924 -1944 260
C3 0.155 -2.268 0.443 0.256 -2.284 0.541 3113 2732 3462 305
O4 1.382 -2.664 0.322 1.455 -2.624 0.130 1934 -22 -1884 251
C5 0.020 -1.058 1.157 0.018 -1.103 1.203 -4916 -1255 -1477 -1
C6 1.108 -0.281 1.229 1.105 -0.208 1.417 -9736 6779 7143 933
O7 2.184 -0.563 1.079 2.271 -0.479 1.044 12983 -3112 -3468 495
C8 0.897 1.213 2.158 0.854 1.128 2.064 -6730 -3385 -7376 635
C9 1.106 2.201 1.053 1.032 2.259 1.039 -5629 3154 250 298
C10 -0.078 2.130 -0.202 0.056 2.137 -0.100 3957 3350 12949 937
C11 0.414 1.623 -1.184 0.413 1.483 -1.279 3737 -9030 -13350 1264
C12 -0.522 1.282 -2.276 -0.512 1.308 -2.302 1186 -72 -1476 24
C13 -1.841 1.728 -2.173 -1.809 1.785 -2.160 2579 382 2220 67
C14 -2.186 2.393 -0.982 -2.176 2.442 -0.990 -2324 2097 2715 29
C15 -1.264 2.604 0.134 -1.249 2.614 0.031 -3035 -5012 -10285 482
H16 -0.816 -5.614 -0.876 -0.884 -5.471 -0.859 836 1741 525 101
H17 0.349 -4.262 -1.497 0.369 -4.376 -1.485 -366 -937 1556 59
H18 0.566 -5.144 0.177 0.585 -5.163 0.095 675 49 -108 10
H19 2.118 -1.767 0.499 2.046 -1.838 0.415 -1822 -891 406 80
H20 -0.977 -0.723 1.559 -0.980 -0.847 1.516 1272 -286 -879 35
H21 -0.188 1.227 2.544 -0.151 1.161 2.485 1876 57 -301 42
H22 1.604 1.295 2.779 1.577 1.251 2.871 5119 175 5196 166
H23 0.717 3.204 1.497 0.894 3.214 1.546 1738 -946 -720 131
H24 2.064 2.177 0.653 2.053 2.227 0.661 1627 315 -663 -4
H25 1.422 0.970 -1.373 1.421 1.103 -1.388 -2034 2317 1155 146
H26 -0.207 0.730 -3.308 -0.218 0.798 -3.209 -516 1406 2770 188
H27 -2.386 1.702 -3.041 -2.529 1.652 -2.956 -1942 -232 -1446 83
H28 -3.260 2.870 -0.781 -3.181 2.822 -0.874 2251 -1208 -950 162
H29 -1.405 3.194 0.830 -1.538 3.128 0.939 -1798 5140 6890 325

Sum of the work: 7561 meV. Energy above the relaxed shape: 7844 meV

**CSc1ccc([C@@H]2CO2)o1**

atom x y z x0 y0 z0 Fx Fy Fz work
C1 0.445 1.911 2.705 0.356 1.854 2.850 -4234 -2877 8299 872
S2 1.641 1.938 1.657 1.705 1.942 1.647 4628 -549 -5147 173
C3 1.243 0.587 0.531 1.252 0.654 0.583 2351 958 1067 70
C4 1.933 -0.585 0.265 1.825 -0.552 0.323 -2384 1483 465 167
C5 1.073 -1.158 -0.708 1.054 -1.160 -0.715 -287 -4874 -2847 18
C6 -0.007 -0.291 -1.021 0.061 -0.280 -1.002 2955 -3403 -722 75
C7 -1.136 -0.194 -1.926 -1.067 -0.322 -1.943 1418 -14098 4176 916
C8 -2.146 -1.565 -1.914 -2.083 -1.379 -1.863 -1696 7447 -2989 563
O9 -1.093 -1.479 -2.789 -1.048 -1.420 -2.848 -27 1879 -538 71
O10 0.272 0.756 -0.354 0.164 0.837 -0.236 -1877 4886 2507 447
H11 0.381 0.849 3.471 0.373 0.900 3.372 295 2537 -2202 173
H12 0.578 2.649 3.550 0.524 2.661 3.559 142 -360 -1221 -11
H13 -0.558 1.999 2.391 -0.601 2.003 2.358 -1038 301 -744 35
H14 2.744 -0.893 0.894 2.695 -0.946 0.818 166 -546 -382 25
H15 1.252 -2.272 -1.202 1.208 -2.109 -1.196 -656 3227 1338 281
H16 -1.287 0.609 -2.324 -1.347 0.631 -2.377 -2389 8495 -4784 292
H17 -1.957 -2.170 -1.140 -1.994 -2.120 -1.080 -137 -2220 2955 36
H18 -3.239 -1.066 -2.248 -3.075 -1.192 -2.252 2767 -2285 769 369

Sum of the work: 4570 meV. Energy above the relaxed shape: 4670 meV